Calculated acidities (isolated molecules, 298.15 K, ±0.5 kcal/mol)

C#CN=CC=C

ion formed: atom; deprotonation enthalpy (kcal/mol)
- [C-]#CN=CC=C: C; 371.4

C#CN=CC=CCOC

- [C-]#CN=CC=CCOC: C; 370.3

C=C(C)C=CC=NC(=O)O

- C=C(C)C=CC=NC(=O)[O-]: O; 338.4